## Electron affinities of radicals (computed, isolated molecules, 298.15 K, ±1.9 kJ/mol)

radical: anion | electron affinity (kJ/mol)
- CN1CC[C](C#N)C1: CN1CC[C-](C#N)C1 | 120.4